Reaction energies (calculated, gas phase, 298.15 K, machine-learned potential, ±0.9 kcal/mol)

| reaction | type | reaction enthalpy (kcal/mol) |
| --- | --- | --- |
| CNCN(c1ccc(OC(F)(F)F)cc1O)C(C(F)F)N(C)C + ClCl → CNCN(c1ccc(OC(F)(F)F)c(Cl)c1O)C(C(F)F)N(C)C + Cl | chlorination of the aromatic ring | -26.6 |
| CNCN(c1ccc(OC(F)(F)F)cc1O)C(C(F)F)N(C)C + C → CC(F)F + CNCN(CN(C)C)c1ccc(OC(F)(F)F)cc1O | exchange of groups with methane | -2.3 |
| CNCN(c1ccc(OC(F)(F)F)cc1O)C(C(F)F)N(C)C + C → CNCN(c1ccc(OC(F)(F)F)cc1O)C(C)N(C)C + FCF | exchange of groups with methane | 1.5 |
| CNCN(c1ccc(OC(F)(F)F)cc1O)C(C(F)F)N(C)C + O[N+](=O)[O-] → CNCN(c1cc([N+](=O)[O-])c(OC(F)(F)F)cc1O)C(C(F)F)N(C)C + O | nitration of the aromatic ring with nitric acid | -26.8 |
| CNCN(c1ccc(OC(F)(F)F)cc1O)C(C(F)F)N(C)C + O[N+](=O)[O-] → CNCN(c1ccc(OC(F)(F)F)c([N+](=O)[O-])c1O)C(C(F)F)N(C)C + O | nitration of the aromatic ring with nitric acid | -21.6 |
| CNCN(c1ccc(OC(F)(F)F)cc1O)C(C(F)F)N(C)C + ClCl → CNCN(c1ccc(OC(F)(F)F)cc1O)C(N(C)C)C(F)(F)Cl + Cl | chlorination of a saturated carbon | -26.6 |
| CNCN(c1ccc(OC(F)(F)F)cc1O)C(C(F)F)N(C)C + ClCl → CNCN(c1ccc(OC(F)(F)F)cc1O)C(Cl)(C(F)F)N(C)C + Cl | chlorination of a saturated carbon | -28.0 |
| CNCN(c1ccc(OC(F)(F)F)cc1O)C(C(F)F)N(C)C + ClCl → CNCN(c1cc(Cl)c(OC(F)(F)F)cc1O)C(C(F)F)N(C)C + Cl | chlorination of the aromatic ring | -27.1 |
| CNCN(c1nc(O)n[nH]1)c1ncc(S(C)(=O)=O)o1 + ClCl → CNCN(c1nc(O)n[nH]1)c1nc(Cl)c(S(C)(=O)=O)o1 + Cl | chlorination of the aromatic ring | -22.2 |
| CNCN(c1nc(O)n[nH]1)c1ncc(S(C)(=O)=O)o1 + O[N+](=O)[O-] → CNCN(c1nc(O)n[nH]1)c1nc([N+](=O)[O-])c(S(C)(=O)=O)o1 + O | nitration of the aromatic ring with nitric acid | -20.3 |
| CNCN(c1nc(O)n[nH]1)c1ncc(S(C)(=O)=O)o1 + ClCl → CNCN(c1nc(O)n[nH]1)c1ncc(S(=O)(=O)CCl)o1 + Cl | chlorination of a saturated carbon | -22.5 |
| CNCN(c1nc(O)n[nH]1)c1ncc(S(C)(=O)=O)o1 + ClCl → CNC(Cl)N(c1nc(O)n[nH]1)c1ncc(S(C)(=O)=O)o1 + Cl | chlorination of a saturated carbon | -29.1 |
| CNCOC(=O)c1ccc2sncc2c1 + ClCl → O=C(OCNCCl)c1ccc2sncc2c1 + Cl | chlorination of a saturated carbon | -30.1 |
| CNCOC(=O)c1ccc2sncc2c1 + ClCl → CNC(Cl)OC(=O)c1ccc2sncc2c1 + Cl | chlorination of a saturated carbon | -29.6 |
| CNCOC(=O)c1ccc2sncc2c1 + O[N+](=O)[O-] → CNCOC(=O)c1cc2cnsc2cc1[N+](=O)[O-] + O | nitration of the aromatic ring with nitric acid | -21.9 |
| CNCOC(=O)c1ccc2sncc2c1 + ClCl → CNCOC(=O)c1cc(Cl)c2sncc2c1 + Cl | chlorination of the aromatic ring | -27.1 |
| CNCOC(=O)c1ccc2sncc2c1 + O → CNCO + O=C(O)c1ccc2sncc2c1 | hydrolysis of the C(=O)-O bond | 5.9 |
| CNCOC(=O)c1ccc2sncc2c1 + O[N+](=O)[O-] → CNCOC(=O)c1ccc2sncc2c1[N+](=O)[O-] + O | nitration of the aromatic ring with nitric acid | -18.9 |
| CNCOC(=O)c1ccc2sncc2c1 + ClCl → CNCOC(=O)c1ccc2snc(Cl)c2c1 + Cl | chlorination of the aromatic ring | -28.1 |
| CNCOC(=O)c1ccc2sncc2c1 + C → CNCOC=O + Cc1ccc2sncc2c1 | exchange of groups with methane | 11.6 |
| CNCOC(=O)c1ccnc2ncncc12 + ClCl → CNCOC(=O)c1cc(Cl)nc2ncncc12 + Cl | chlorination of the aromatic ring | -30.8 |
| CNCOC(=O)c1ccnc2ncncc12 + O[N+](=O)[O-] → CNCOC(=O)c1cc([N+](=O)[O-])nc2ncncc12 + O | nitration of the aromatic ring with nitric acid | -27.6 |
| CNCOC(=O)c1ccnc2ncncc12 + ClCl → CNCOC(=O)c1ccnc2ncnc(Cl)c12 + Cl | chlorination of the aromatic ring | -27.4 |
| CNCOC(=O)c1ccnc2ncncc12 + ClCl → O=C(OCNCCl)c1ccnc2ncncc12 + Cl | chlorination of a saturated carbon | -32.8 |
| CNCOC(=O)c1ccnc2ncncc12 + O → CNCO + O=C(O)c1ccnc2ncncc12 | hydrolysis of the C(=O)-O bond | 4.9 |
| CNCOC(=O)c1ccnc2ncncc12 + C → CNCOC=O + Cc1ccnc2ncncc12 | exchange of groups with methane | 5.3 |
| CNCOC(=O)c1ccnc2ncncc12 + ClCl → CNC(Cl)OC(=O)c1ccnc2ncncc12 + Cl | chlorination of a saturated carbon | -30.5 |
| CNCOC(=O)c1ccnc2ncncc12 + O[N+](=O)[O-] → CNCOC(=O)c1ccnc2ncnc([N+](=O)[O-])c12 + O | nitration of the aromatic ring with nitric acid | -24.3 |
| CNCOC(=O)n1ncnn1 + ClCl → CNC(Cl)OC(=O)n1ncnn1 + Cl | chlorination of a saturated carbon | -28.7 |
| CNCOC(=O)n1ncnn1 + ClCl → CNCOC(=O)n1nnc(Cl)n1 + Cl | chlorination of the aromatic ring | -24.8 |
| CNCOC(=O)n1ncnn1 + ClCl → O=C(OCNCCl)n1ncnn1 + Cl | chlorination of a saturated carbon | -32.2 |
| CNCOC(=O)n1ncnn1 + O → CNCO + O=C(O)n1ncnn1 | hydrolysis of the C(=O)-O bond | 5.2 |
| CNCOC(=O)n1ncnn1 + O[N+](=O)[O-] → CNCOC(=O)n1nnc([N+](=O)[O-])n1 + O | nitration of the aromatic ring with nitric acid | -17.1 |
| CNCOC1CSCCC([N+](=O)[O-])C1 + 3 [H][H] → CNCOC1CSCCC(N)C1 + 2 O | reduction of the nitro group with hydrogen | -100.7 |
| CNCOC1CSCCC([N+](=O)[O-])C1 + ClCl → CNCOC1CSCCC([N+](=O)[O-])C1Cl + Cl | chlorination of a saturated carbon | -26.5 |
| CNCOC1CSCCC([N+](=O)[O-])C1 + OO → CNCOC1CC([N+](=O)[O-])CCS(=O)C1 + O | oxidation of the sulfur atom with hydrogen peroxide | -48.8 |
| CNCOC1CSCCC([N+](=O)[O-])C1 + ClCl → CNCOC1CC([N+](=O)[O-])CCSC1Cl + Cl | chlorination of a saturated carbon | -27.2 |